## Computed geometry of O=C(C[SiH3])OC(=O)Cc1ccc(F)cc1, C10H11FO3Si (isolated molecules, Å, at the energy minimum)

Rotational constants (GHz): 0.724, 0.433, 0.327

26
O=C(C[SiH3])OC(=O)Cc1ccc(F)cc1
H 0.191 0.502 -2.007
H -0.628 1.207 1.850
O 2.050 0.570 1.572
C -1.585 -1.381 -0.107
H -2.996 -1.238 -1.738
H -2.232 2.398 0.359
O 1.539 -3.180 1.164
C -0.917 -0.697 0.910
C 1.205 -2.038 1.098
H 3.301 1.598 -0.450
C -2.683 0.632 -0.752
C 2.633 0.792 -0.746
C -1.150 0.666 1.072
H 0.606 2.650 -0.979
C 2.165 0.090 0.479
C 0.026 -1.438 1.825
Si 1.203 1.537 -1.735
H 3.159 0.094 -1.395
H -0.474 -2.275 2.307
H 1.764 2.043 -3.001
F -3.539 1.276 -1.561
C -2.472 -0.722 -0.948
H 0.406 -0.770 2.594
C -2.041 1.342 0.243
O 1.882 -1.220 0.193
H -1.411 -2.441 -0.245